## Reaction enthalpies from bond strengths, calculated (isolated molecules, 298.15 K, bond dissociation enthalpies in kJ/mol, ±2 kJ/mol)

NC(=O)CNS(=O)(=O)c1cccc(F)c1 + hydrogen peroxide (OO) → O=C(O)CNS(=O)(=O)c1cccc(F)c1 + hydroxylamine (NO); broken C-N in NC(=O)CNS(=O)(=O)c1cccc(F)c1 421.2, O-O in hydrogen peroxide (OO) 209.5; formed C-O in O=C(O)CNS(=O)(=O)c1cccc(F)c1 461.3, N-O in hydroxylamine (NO) 265.9; ΔH 630.7 - 727.2 = -96.5 kJ/mol

CN(C)C=CCc1ccccc1 + water (O) → CN(C)C=CCO + benzene (c1ccccc1); broken C-C in CN(C)C=CCc1ccccc1 361.0, O-H in water (O) 496.4; formed C-O in CN(C)C=CCO 329.0, C-H in benzene (c1ccccc1) 471.0; ΔH 857.4 - 800.0 = 57.4 kJ/mol

N#CCCC(=O)C=C[SiH3] + hydrogen sulfide (S) → [SiH3]C=CS + N#CCCC=O; broken C-C in N#CCCC(=O)C=C[SiH3] 396.5, S-H in hydrogen sulfide (S) 380.5; formed C-S in [SiH3]C=CS 356.2, C-H in N#CCCC=O 377.7; ΔH 777.0 - 733.9 = 43.1 kJ/mol